Vibrations (computed, gas phase, harmonic):

C=C[C@H](S/C=C\N)C1CC1, C8H13NS

Vibrational wavenumbers, cm⁻¹: 38, 56, 74, 106, 140, 172, 224, 248, 279, 345, 394, 430, 432, 512, 593, 627, 639, 728, 750, 788, 800, 840, 878, 927, 934, 961, 965, 992, 1021, 1049, 1072, 1086, 1138, 1140, 1160, 1183, 1200, 1222, 1241, 1274, 1313, 1320, 1381, 1415, 1461, 1475, 1517, 1620, 1684, 1686, 3041, 3140, 3141, 3146, 3157, 3163, 3173, 3202, 3226, 3234, 3240, 3547, 3688
Zero-point energy: 122.4 kcal/mol
Entropy at 298.15 K (vibrations below 60 cm^-1 counted as 60): 445.7 J/(mol K)
Rotational constants (GHz): 1.609, 0.799, 0.639

C#CC[C@H](C(=O)O)c1ccc(N)cc1, C11H11NO2

Vibrational wavenumbers, cm⁻¹: 36, 48, 57, 68, 103, 165, 190, 223, 282, 304, 333, 364, 374, 401, 416, 510, 537, 544, 608, 626, 635, 643, 656, 662, 721, 747, 824, 829, 831, 852, 885, 951, 968, 978, 1010, 1034, 1080, 1095, 1146, 1160, 1201, 1215, 1246, 1262, 1309, 1312, 1340, 1356, 1376, 1420, 1471, 1475, 1558, 1634, 1657, 1675, 1812, 2177, 3062, 3092, 3113, 3170, 3171, 3186, 3188, 3465, 3569, 3672, 3766
Zero-point energy: 124.1 kcal/mol
Entropy at 298.15 K (vibrations below 60 cm^-1 counted as 60): 484.8 J/(mol K)
Rotational constants (GHz): 1.468, 0.365, 0.345

CNc1ccc(C(C)(C)C)cc1, C11H17N

Vibrational wavenumbers, cm⁻¹: 49, 67, 120, 164, 201, 236, 260, 267, 282, 292, 333, 344, 361, 409, 419, 447, 470, 488, 556, 580, 649, 684, 744, 819, 826, 837, 864, 943, 952, 955, 961, 971, 1028, 1047, 1054, 1082, 1134, 1145, 1155, 1182, 1213, 1242, 1246, 1300, 1312, 1335, 1348, 1399, 1399, 1428, 1434, 1469, 1487, 1490, 1494, 1496, 1508, 1512, 1512, 1525, 1535, 1564, 1627, 1668, 2995, 3025, 3026, 3032, 3082, 3099, 3101, 3108, 3109, 3113, 3114, 3135, 3164, 3174, 3204, 3206, 3613
Zero-point energy: 161.9 kcal/mol
Entropy at 298.15 K (vibrations below 60 cm^-1 counted as 60): 453.4 J/(mol K)
Rotational constants (GHz): 2.356, 0.475, 0.434

CS(=O)(=O)[C@H](N)c1ccc2ncncc2c1, C10H11N3O2S

Vibrational wavenumbers, cm⁻¹: 40, 50, 73, 141, 174, 179, 182, 221, 251, 278, 301, 338, 354, 400, 401, 437, 479, 488, 514, 531, 544, 577, 650, 658, 693, 763, 793, 797, 817, 866, 902, 916, 940, 958, 973, 975, 984, 999, 1009, 1094, 1099, 1155, 1169, 1178, 1207, 1223, 1265, 1284, 1316, 1342, 1349, 1369, 1371, 1402, 1415, 1453, 1454, 1466, 1468, 1532, 1612, 1623, 1644, 1675, 2990, 3065, 3149, 3172, 3183, 3188, 3193, 3195, 3215, 3502, 3591
Zero-point energy: 130.5 kcal/mol
Entropy at 298.15 K (vibrations below 60 cm^-1 counted as 60): 489.1 J/(mol K)
Rotational constants (GHz): 1.251, 0.266, 0.248

C/C(=C\S(C)(=O)=O)CO, C5H10O3S

Vibrational wavenumbers, cm⁻¹: 5, 58, 111, 130, 170, 219, 221, 239, 289, 316, 352, 427, 449, 494, 522, 575, 753, 789, 840, 900, 974, 978, 992, 1000, 1092, 1119, 1172, 1183, 1242, 1279, 1332, 1351, 1372, 1424, 1459, 1460, 1463, 1486, 1504, 1508, 1699, 2994, 3028, 3037, 3058, 3094, 3164, 3173, 3185, 3211, 3866
Zero-point energy: 95.4 kcal/mol
Entropy at 298.15 K (vibrations below 60 cm^-1 counted as 60): 430.9 J/(mol K)
Rotational constants (GHz): 2.354, 0.871, 0.749

O=C(Nc1ncccn1)c1ccc(Cl)cc1CO, C12H10ClN3O2

Vibrational wavenumbers, cm⁻¹: 29, 36, 43, 81, 118, 131, 155, 165, 205, 244, 251, 278, 304, 377, 407, 410, 442, 458, 526, 528, 571, 591, 630, 631, 640, 672, 709, 719, 766, 793, 808, 819, 849, 894, 913, 944, 977, 986, 1006, 1008, 1010, 1074, 1091, 1105, 1115, 1132, 1164, 1213, 1224, 1228, 1275, 1302, 1315, 1354, 1361, 1384, 1433, 1434, 1453, 1482, 1514, 1520, 1526, 1614, 1622, 1630, 1642, 1723, 3024, 3105, 3182, 3185, 3186, 3200, 3216, 3230, 3600, 3743
Zero-point energy: 131.1 kcal/mol
Entropy at 298.15 K (vibrations below 60 cm^-1 counted as 60): 521.7 J/(mol K)
Rotational constants (GHz): 0.533, 0.260, 0.194